Computed enthalpies of isomers of C10H17BrO (gas phase, 298.15 K, from a machine-learned potential, ±0.5 kcal/mol):

isomer: relative enthalpy (kcal/mol)
- CC(C)(C)[C@H]1C[C@H](Br)CCC1=O: 0.0
- CC(C)(C)[C@H]1CCC(=O)[C@H](Br)C1: 2.0
- Br[C@H]1CC[C@@H]2OCCCC[C@@H]2C1: 8.7
- CC(C)C[C@]12C[C@H]1CO[C@@H](Br)C2: 31.0
- C=C[C@H](OC/C=C\Br)C(C)(C)C: 45.0